Calculated conformers of CN[C@@H](Cn1cc(N)cn1)c1ncnc(Br)c1/C=N\O (isolated molecules, atoms numbered as in the SMILES, hydrogens last, from a machine-learned potential, ±0.4 kJ/mol)

conformer,shape,energy above the lowest (kJ/mol)
1,C1-N2-C3-C4 170°; N2-C3-C4-N5 -174°; C3-C4-N5-C6 87°; C6-C7-N8-H29 -155°; N2-C3-C11-N12 -37°,0.00
2,C1-N2-C3-C4 160°; N2-C3-C4-N5 -71°; C3-C4-N5-C6 -97°; C6-C7-N8-H29 156°; N2-C3-C11-N12 139°; hydrogen bond N2-H···N10 2.20 Å,10.09
3,C1-N2-C3-C4 70°; N2-C3-C4-N5 -169°; C3-C4-N5-C6 -88°; C6-C7-N8-H29 -140°; N2-C3-C11-N12 -77°,10.48
4,C1-N2-C3-C4 167°; N2-C3-C4-N5 -54°; C3-C4-N5-C6 103°; C6-C7-N8-H29 149°; N2-C3-C11-N12 139°,11.73
5,C1-N2-C3-C4 172°; N2-C3-C4-N5 172°; C3-C4-N5-C6 74°; C6-C7-N8-H29 -30°; N2-C3-C11-N12 113°,12.06